## Geometry and vibrations, calculated (isolated molecules, Å, at the energy minimum)

### COc1ccc2ccc(CO)nc2c1, C11H11NO2

Vibrational wavenumbers, cm⁻¹: 62, 90, 108, 140, 149, 229, 244, 273, 316, 348, 416, 428, 442, 465, 494, 518, 565, 602, 639, 672, 692, 782, 796, 804, 815, 853, 870, 970, 974, 991, 1006, 1034, 1071, 1110, 1135, 1153, 1183, 1201, 1224, 1234, 1256, 1264, 1278, 1317, 1342, 1393, 1422, 1458, 1477, 1489, 1500, 1506, 1513, 1518, 1557, 1621, 1654, 1672, 3007, 3027, 3034, 3098, 3164, 3178, 3182, 3197, 3211, 3228, 3678
Zero-point energy: 126.3 kcal/mol
Entropy at 298.15 K (vibrations below 60 cm^-1 counted as 60): 447.8 J/(mol K)
Rotational constants (GHz): 1.294, 0.437, 0.328

25
COc1ccc2ccc(CO)nc2c1 C11H11NO2
H -1.2932 -3.0634 1.0838
C 2.2344 0.2400 0.5442
O -3.2601 1.6083 -1.7286
H 2.7416 2.8575 0.4606
H -3.3329 -2.1024 0.0211
C 1.0808 0.7225 -0.0265
C 2.2577 -1.0361 1.1616
H 4.4573 2.5496 0.1083
H -2.3279 1.7717 -1.5238
C -1.2768 -2.0854 0.6204
H -4.3328 0.3985 -0.4641
C -0.0933 -0.0654 0.0045
H 3.1872 -1.3734 1.5964
O 3.4160 0.8995 0.5765
C -2.3172 -0.2781 -0.5520
N -1.2215 0.4427 -0.5716
C 1.1291 -1.8031 1.1956
C 3.4462 2.1814 -0.0252
C -0.0782 -1.3383 0.6172
H -3.8743 -0.3303 -2.0017
C -2.3972 -1.5613 0.0382
H 3.2149 2.1187 -1.0894
C -3.5298 0.3372 -1.2056
H 1.0241 1.6867 -0.5063
H 1.1458 -2.7772 1.6662

### CCO[C@@H]1CCCC[C@@]2(N(N)[C@](C)(Br)C(N)=O)O[C@H]12, C12H22BrN3O3

Vibrational wavenumbers, cm⁻¹: 35, 55, 72, 77, 89, 108, 116, 147, 172, 183, 196, 212, 239, 256, 278, 284, 293, 295, 303, 317, 323, 340, 383, 390, 424, 449, 462, 482, 495, 517, 537, 567, 600, 635, 671, 697, 713, 745, 776, 810, 825, 848, 852, 881, 898, 914, 932, 957, 970, 993, 1028, 1044, 1074, 1081, 1094, 1104, 1118, 1140, 1150, 1162, 1169, 1182, 1188, 1200, 1214, 1229, 1258, 1283, 1300, 1308, 1336, 1346, 1347, 1363, 1380, 1390, 1394, 1398, 1408, 1412, 1417, 1450, 1474, 1480, 1486, 1494, 1495, 1499, 1508, 1508, 1528, 1534, 1629, 1679, 1775, 2981, 2996, 3027, 3038, 3042, 3045, 3046, 3049, 3052, 3067, 3098, 3099, 3123, 3123, 3131, 3132, 3138, 3166, 3422, 3519, 3562, 3676
Zero-point energy: 219.3 kcal/mol
Entropy at 298.15 K (vibrations below 60 cm^-1 counted as 60): 600.3 J/(mol K)
Rotational constants (GHz): 0.408, 0.255, 0.212

41
CCO[C@@H]1CCCC[C@@]2(N(N)[C@](C)(Br)C(N)=O)O[C@H]12 C12H22BrN3O3
C -2.0998 1.1227 0.7682
H 2.3579 -1.5109 -1.7712
N -1.7556 -0.3989 -1.1230
C -1.3432 2.1800 1.6038
N -0.2461 2.7012 1.0133
C -0.5535 -0.7420 0.8657
H 1.4454 3.0726 -2.0467
H -2.1700 -2.2281 0.8935
H -3.7854 1.1115 2.0904
O -1.8036 2.5522 2.6637
H 0.3052 3.2939 1.6089
O 1.6691 1.0055 -0.4536
H 1.6741 -3.1275 0.1584
H 1.1800 -3.4476 -1.4707
C -3.1251 0.3955 1.6132
H -0.6028 -4.0265 -0.0293
Br -3.0830 2.2380 -0.5321
H 3.1675 3.2237 -2.4160
H 2.5944 3.4526 -0.7598
C -0.4733 -2.9646 -0.2502
H 0.2508 2.1335 0.3410
H -3.7174 -0.2849 1.0022
H -0.7587 -2.5735 1.8829
H -1.8027 0.2937 -1.8581
O 0.0292 -0.0685 1.9946
H 2.5148 0.8301 -2.3315
H -1.0599 -2.7525 -1.1404
H 1.2667 -1.6444 1.5181
H -2.6094 -0.1634 2.3942
C 1.4905 -1.3676 -1.1254
C 0.8855 -0.7377 1.0630
N -1.1812 0.2502 0.0024
C -1.0827 -2.1581 0.9270
C 1.8322 -0.3246 -0.0245
H 3.6407 1.2012 -1.0166
H 0.6941 -0.9247 -1.7263
C 2.4495 2.8792 -1.6735
C 2.6382 1.4057 -1.4099
H -2.7159 -0.6757 -0.9282
H 2.8666 -0.4577 0.3180
C 1.0169 -2.7640 -0.6354